Geometry (computed, isolated molecules, Å, at the energy minimum):

14
C6H5NO2
C -0.9284 1.1442 -0.6216
C 0.4655 -0.4910 0.4452
H 0.2474 1.0022 2.3050
O 1.2482 -0.4177 2.6793
C 1.2023 -0.9979 1.6044
H 1.7209 -1.9528 1.4446
H -1.4824 2.0708 -0.5903
C -0.2430 0.7170 0.5176
H -1.3858 0.6535 -2.6543
H -0.0768 -1.4618 -2.6110
C -0.1336 -0.8346 -1.7320
O -0.2849 1.4639 1.6267
N 0.5198 -1.2530 -0.6609
C -0.8691 0.3573 -1.7528

Structure: O=Cc1ncccc1O

14
C6H5NOS
H 1.0275 2.5560 -1.4482
H -0.8070 -0.9882 2.6037
C -0.2081 -0.7509 -0.0322
C -0.6674 -2.1123 0.3282
C 0.3712 1.5428 0.3230
S -0.4486 0.3050 2.5664
N 0.0866 -0.6591 -1.3416
H -0.6909 -2.7849 -0.5417
C 0.6734 1.6296 -1.0200
C -0.0844 0.3301 0.8550
C 0.5153 0.4979 -1.8212
H 0.7411 0.5287 -2.8784
H 0.4821 2.4004 0.9731
O -0.9907 -2.4952 1.4342

Structure: O=Cc1ncccc1S

20
C8H8N2O2
C -0.9675 -1.0026 0.2866
H 2.5863 0.3889 -2.4399
H -1.5518 -3.1306 0.0816
C 0.0088 -0.0367 -0.2749
C 0.9650 -0.3596 -1.2250
H -1.4304 -1.8770 2.2784
N 0.8193 2.2459 -0.2661
N -1.5340 2.9689 0.7971
C 0.0011 1.3013 0.1520
C 1.7225 1.9024 -1.1944
C -0.6380 -1.7385 1.5597
H 2.3782 2.6942 -1.5299
H 1.0170 -1.3692 -1.6081
H 0.3422 -1.5703 1.9800
O -0.9139 1.6380 1.1150
O -2.1557 3.3284 1.7012
C -0.7087 -2.4801 0.2548
H -2.0004 -0.6959 0.1952
H 0.2229 -2.8272 -0.1655
C 1.8369 0.6195 -1.6976

Structure: O=NOc1ncccc1C1CC1